Computed electron affinities of radicals (gas phase, 298.15 K, from a machine-learned potential, ±0.5 kcal/mol)

radical	anion	electron affinity (kcal/mol)
CC([NH])O	CC([NH-])O	31.6
CCC1CCCC(C=O)[N]1	CCC1CCCC(C=O)[N-]1	33.1
CC(N)[O]	CC(N)[O-]	47.4
[CH2]S(=O)(=O)C=[N+]=[N-]	[CH2-]S(=O)(=O)C=[N+]=[N-]	56.0
NC[C]1C=CC=CC1=O	NC[c-]1ccccc1=O	57.0
[CH2]C(=O)c1cc2cccc(C(F)(F)F)c2[nH]1	[CH2-]C(=O)c1cc2cccc(C(F)(F)F)c2[nH]1	58.2
[CH2]C(=O)Oc1ccc2ccc(C(F)(F)F)nc2c1	[CH2-]C(=O)Oc1ccc2ccc(C(F)(F)F)nc2c1	59.5
O=C([CH]CO)c1cccc(Cl)c1	O=C([CH-]CO)c1cccc(Cl)c1	59.6
[O]CCC(=O)c1cccc(Cl)c1	O=C(CC[O-])c1cccc(Cl)c1	59.9
CC(=O)C1=Cc2cccc(C(F)(F)F)c2[N]1	CC(=O)c1cc2cccc(C(F)(F)F)c2[n-]1	75.6